**Heats of reaction (calculated, gas phase, 298.15 K, from a machine-learned potential, ±3 kJ/mol)**

reaction	ΔH (kJ/mol)	Gibbs energy of reaction (kJ/mol)	log10 K
NN1CC(S)C(Cl)C1=O + hydrogen chloride (Cl) → NN1CC(S)CC1=O + chlorine (ClCl)	112	111	-19.4
NN1CC(S)(Cl)CC1=O + hydrogen chloride (Cl) → NN1CC(S)CC1=O + chlorine (ClCl)	116	114	-19.9